**Computed isomers (isolated molecules, 298.15 K)**

C8H14BNO3 (±0.2 kcal/mol):

isomer: enthalpy above the lowest of these (kcal/mol)
CC(=O)N[C@@H]1CCC=C[C@H]1B(O)O: 0.0
CC(=O)N[C@@H]1CCC=C[C@@H]1B(O)O: 0.5

C4H3ClN2O2 (±0.4 kcal/mol):

O=C(O)c1cc(Cl)[nH]n1: 0.0
NC(=O)c1cc(Cl)on1: 21.4
O=[N+]([O-])c1ccc(Cl)[nH]1: 66.6

C8H14O2 (±0.2 kcal/mol):

CC(=O)/C=C/OCC(C)C: 0.0
CC(=O)/C=C\OCC(C)C: 2.7

C4H5BN2O4 (±0.5 kcal/mol):

O=c1cc(B(O)O)[nH]c(=O)[nH]1: 0.0
N#CCC(=O)O/N=C/B(O)O: 72.0

C12H19NO (±0.2 kcal/mol):

C=C[C@@H](C[C@H](C=C)C1CC1)NC(C)=O: 0.0
C=C[C@H](C[C@H](C=C)C1CC1)NC(C)=O: 1.6

C11H10O2S2 (±0.7 kcal/mol):

CS(=O)(=O)c1ccc2cccc(S)c2c1: 0.0
CS(=O)(=O)c1cccc2ccc(S)cc12: 0.6
O=C(Cc1cccs1)SCc1ccco1: 16.5
S=C(Cc1cccs1)OCc1ccco1: 31.2
C[S@@](=O)c1ccc(Oc2ccccc2)s1: 37.1

C12H17F5N2OS (±0.3 kcal/mol):

O=C[C@@]1(NC(F)F)C[C@@H]2CSCC[C@@]2(C(F)F)CN1CF: 0.0
O=C[C@@]1(NC(F)F)C[C@H]2CSCC[C@]2(C(F)F)CN1CF: 0.5
O=C[C@@]1(NC(F)F)C[C@H]2CSCC[C@@]2(C(F)F)CN1CF: 2.3
O=C[C@@]1(NC(F)F)C[C@@H]2CSCC[C@]2(C(F)F)CN1CF: 2.4

C6H9ClO2S (±0.2 kcal/mol):

CS(=O)(=O)/C=C/C=C/CCl: 0.0
CS(=O)(=O)/C=C/C=C\CCl: 1.4
CS(=O)(=O)/C=C\C=C\CCl: 2.0
CS(=O)(=O)/C=C\C=C/CCl: 4.3